Relaxed molecules: calculated positions (nm); atoms in the order of the SMILES, hydrogens last

C1: at (0.2252, 0.3188, 0.2450)
C2: at (0.1971, 0.1882, 0.2392)
Si3: at (0.2805, 0.0661, 0.3534)
C4: at (0.0955, 0.1371, 0.1416)
O5: at (0.1462, 0.0162, 0.0863)
C6: at (0.0676, -0.0464, -0.0042)
C7: at (-0.0530, -0.0078, -0.0477)
C8: at (-0.1299, -0.0818, -0.1486)
C9: at (-0.0700, -0.1682, -0.2410)
C10: at (-0.1459, -0.2378, -0.3340)
C11: at (-0.2830, -0.2191, -0.3354)
F12: at (-0.3568, -0.2855, -0.4261)
C13: at (-0.3460, -0.1334, -0.2474)
C14: at (-0.2685, -0.0652, -0.1544)
H15: at (0.2948, 0.3588, 0.3175)
H16: at (0.1789, 0.3900, 0.1774)
H17: at (0.3511, 0.1435, 0.4574)
H18: at (0.1790, -0.0209, 0.4162)
H19: at (0.3774, -0.0184, 0.2816)
H20: at (0.0010, 0.1156, 0.1926)
H21: at (0.0762, 0.2094, 0.0618)
H22: at (0.1155, -0.1366, -0.0394)
H23: at (-0.1002, 0.0805, -0.0069)
H24: at (0.0374, -0.1799, -0.2422)
H25: at (-0.1003, -0.3044, -0.4058)
H26: at (-0.4532, -0.1207, -0.2521)
H27: at (-0.3167, 0.0020, -0.0846)

SMILES: C=C([SiH3])CO/C=C/c1ccc(F)cc1


C1: at (-0.3372, 0.1566, -0.1345)
C2: at (-0.2406, 0.0872, -0.1154)
C3: at (-0.1217, 0.0067, -0.0885)
C4: at (-0.0437, 0.0600, 0.0321)
C5: at (0.0124, 0.1997, 0.0065)
O6: at (0.1388, 0.1792, -0.0595)
C7: at (0.1858, 0.0556, -0.0317)
O8: at (0.2900, 0.0145, -0.0737)
C9: at (0.0860, -0.0175, 0.0568)
C10: at (0.0836, -0.1647, 0.0290)
C11: at (0.1433, -0.2603, 0.1213)
O12: at (0.0013, -0.2412, 0.1172)
H13: at (-0.4230, 0.2164, -0.1526)
H14: at (-0.0579, 0.0061, -0.1772)
H15: at (-0.1516, -0.0964, -0.0696)
H16: at (-0.1086, 0.0591, 0.1195)
H17: at (-0.0498, 0.2599, -0.0591)
H18: at (0.0304, 0.2537, 0.0995)
H19: at (0.1176, -0.0015, 0.1603)
H20: at (0.0760, -0.1935, -0.0753)
H21: at (0.1916, -0.2237, 0.2109)
H22: at (0.1775, -0.3560, 0.0842)

SMILES: C#CC[C@@H]1COC(=O)[C@@H]1[C@H]1CO1